Vibrations (computed, isolated molecules, harmonic)

CC(=O)c1cc(CN)ccn1, C8H10N2O:

Frequencies (harmonic, cm-1): 39, 51, 134, 143, 154, 183, 264, 267, 324, 408, 427, 490, 508, 578, 603, 639, 745, 758, 843, 859, 881, 938, 980, 995, 1006, 1012, 1046, 1087, 1104, 1128, 1182, 1217, 1268, 1304, 1315, 1341, 1395, 1415, 1457, 1466, 1473, 1505, 1512, 1606, 1648, 1664, 1754, 3005, 3058, 3062, 3131, 3171, 3176, 3199, 3216, 3509, 3598
Zero-point energy: 450.0 kJ/mol
Entropy at 298.15 K (vibrations below 60 cm^-1 counted as 60): 425.9 J/(mol K)
Rotational constants (GHz): 2.525, 0.647, 0.524

CC(=O)c1cc(N(C)C)ccn1, C9H12N2O:

Frequencies (harmonic, cm-1): 47, 70, 108, 134, 137, 151, 163, 192, 269, 287, 326, 408, 419, 472, 525, 533, 552, 603, 663, 732, 749, 834, 840, 893, 967, 984, 997, 1018, 1046, 1089, 1110, 1138, 1149, 1156, 1204, 1261, 1288, 1316, 1342, 1397, 1405, 1450, 1464, 1471, 1472, 1490, 1497, 1502, 1519, 1527, 1547, 1593, 1649, 1752, 3000, 3007, 3059, 3088, 3097, 3132, 3141, 3150, 3169, 3171, 3225, 3237
Zero-point energy: 522.7 kJ/mol
Entropy at 298.15 K (vibrations below 60 cm^-1 counted as 60): 454.6 J/(mol K)
Rotational constants (GHz): 1.870, 0.591, 0.454